Conformers of N#CC/C=C(\c1ccncc1)C1CC1, computed (gas phase, atoms numbered as in the SMILES, hydrogens last, from a machine-learned potential, ±0.4 kJ/mol)

conformer	shape	ΔE (kJ/mol)
1	C2-C3-C4-C5 106°; C4-C5-C6-C7 131°; C4-C5-C12-C13 -15°	0.00
2	C2-C3-C4-C5 -105°; C4-C5-C6-C7 59°; C4-C5-C12-C13 -26°	1.58
3	C2-C3-C4-C5 -105°; C4-C5-C6-C7 -128°; C4-C5-C12-C13 41°	4.20
4	C2-C3-C4-C5 -129°; C4-C5-C6-C7 118°; C4-C5-C12-C13 96°	4.83